Conformers, computed (gas phase, atoms numbered as in the SMILES, hydrogens last, machine-learned potential, ±0.1 kcal/mol)

CCO[C@@H]1C[C@@H](OC(F)(F)F)[C@H](Br)C[C@@H]1O:

conformer: shape, ΔE (kcal/mol)
- 1: C1-C2-O3-C4 180°; C2-O3-C4-C5 -80°; C5-C6-O7-C8 -101°; C6-O7-C8-F9 177°; C14-C15-O16-H30 -75°; O3 on C4 axial; O7 on C6 equatorial; Br13 on C12 equatorial; O16 on C15 equatorial; hydrogen bond O16-H···O3 2.25 Å, 0.00
- 2: C1-C2-O3-C4 -85°; C2-O3-C4-C5 -87°; C5-C6-O7-C8 -101°; C6-O7-C8-F9 58°; C14-C15-O16-H30 -74°; O3 on C4 axial; O7 on C6 equatorial; Br13 on C12 equatorial; O16 on C15 equatorial, 1.03
- 3: C1-C2-O3-C4 70°; C2-O3-C4-C5 -106°; C5-C6-O7-C8 -101°; C6-O7-C8-F9 58°; C14-C15-O16-H30 -70°; O3 on C4 axial; O7 on C6 equatorial; Br13 on C12 equatorial; O16 on C15 equatorial, 1.43
- 4: C1-C2-O3-C4 178°; C2-O3-C4-C5 -146°; C5-C6-O7-C8 -102°; C6-O7-C8-F9 -63°; C14-C15-O16-H30 56°; O3 on C4 axial; O7 on C6 equatorial; Br13 on C12 equatorial; O16 on C15 equatorial, 2.64
- 5: C1-C2-O3-C4 178°; C2-O3-C4-C5 -83°; C5-C6-O7-C8 46°; C6-O7-C8-F9 44°; C14-C15-O16-H30 -75°; O3 on C4 axial; O7 on C6 equatorial; Br13 on C12 equatorial; O16 on C15 equatorial; hydrogen bond O16-H···O3 2.24 Å, 2.95

CS[C@]1([C@@H](Cl)Oc2cnncn2)C[C@@H]([C@@H](CO)S(N)(=O)=O)C1:

- 1: C1-S2-C3-C4 -68°; S2-C3-C4-Cl5 176°; C3-C4-O6-C7 149°; C4-O6-C7-C8 178°; C13-C14-C15-C16 170°; hydrogen bond O17-H···O21 2.05 Å, 0.00
- 2: C1-S2-C3-C4 -81°; S2-C3-C4-Cl5 73°; C3-C4-O6-C7 159°; C4-O6-C7-C8 175°; C13-C14-C15-C16 165°; hydrogen bond O17-H···O20 2.06 Å, 0.14
- 3: C1-S2-C3-C4 66°; S2-C3-C4-Cl5 69°; C3-C4-O6-C7 105°; C4-O6-C7-C8 175°; C13-C14-C15-C16 165°; hydrogen bond O17-H···O20 2.07 Å, 1.21
- 4: C1-S2-C3-C4 -67°; S2-C3-C4-Cl5 176°; C3-C4-O6-C7 134°; C4-O6-C7-C8 179°; C13-C14-C15-C16 -80°; hydrogen bond O17-H···O20 2.06 Å, 1.99
- 5: C1-S2-C3-C4 64°; S2-C3-C4-Cl5 64°; C3-C4-O6-C7 158°; C4-O6-C7-C8 176°; C13-C14-C15-C16 173°, 2.01

CS[C@]1([C@@H](Cl)Oc2cnncn2)C[C@H]([C@@H](CO)S(N)(=O)=O)C1:

- 1: C1-S2-C3-C4 64°; S2-C3-C4-Cl5 62°; C3-C4-O6-C7 157°; C4-O6-C7-C8 175°; C13-C14-C15-C16 57°; hydrogen bond O17-H···O21 2.13 Å, 0.00
- 2: C1-S2-C3-C4 95°; S2-C3-C4-Cl5 -65°; C3-C4-O6-C7 158°; C4-O6-C7-C8 174°; C13-C14-C15-C16 -174°; hydrogen bond O17-H···O20 2.01 Å, 1.18
- 3: C1-S2-C3-C4 -167°; S2-C3-C4-Cl5 179°; C3-C4-O6-C7 157°; C4-O6-C7-C8 176°; C13-C14-C15-C16 66°; hydrogen bond N19-H···O17 2.22 Å, 1.22
- 4: C1-S2-C3-C4 81°; S2-C3-C4-Cl5 173°; C3-C4-O6-C7 157°; C4-O6-C7-C8 177°; C13-C14-C15-C16 66°, 2.09
- 5: C1-S2-C3-C4 -70°; S2-C3-C4-Cl5 179°; C3-C4-O6-C7 122°; C4-O6-C7-C8 -179°; C13-C14-C15-C16 -58°, 2.59

CS[C@]1([C@@H](Cl)Oc2cnncn2)C[C@H]([C@H](CO)S(N)(=O)=O)C1:

- 1: C1-S2-C3-C4 80°; S2-C3-C4-Cl5 173°; C3-C4-O6-C7 158°; C4-O6-C7-C8 176°; C13-C14-C15-C16 -171°; hydrogen bond O17-H···O20 2.03 Å, 0.00
- 2: C1-S2-C3-C4 79°; S2-C3-C4-Cl5 173°; C3-C4-O6-C7 157°; C4-O6-C7-C8 175°; C13-C14-C15-C16 -165°; hydrogen bond O17-H···O20 2.06 Å, 0.17
- 3: C1-S2-C3-C4 84°; S2-C3-C4-Cl5 -68°; C3-C4-O6-C7 155°; C4-O6-C7-C8 175°; C13-C14-C15-C16 -67°; hydrogen bond O17-H···O20 2.10 Å, 2.80
- 4: C1-S2-C3-C4 172°; S2-C3-C4-Cl5 -65°; C3-C4-O6-C7 157°; C4-O6-C7-C8 174°; C13-C14-C15-C16 -164°, 3.78
- 5: C1-S2-C3-C4 88°; S2-C3-C4-Cl5 -67°; C3-C4-O6-C7 157°; C4-O6-C7-C8 176°; C13-C14-C15-C16 -36°; hydrogen bond O17-H···O21 2.08 Å, 3.84

CO[C@@H]1CCCC[C@@H]2CCOC[C@]2(/C=C(\C)N)[C@H]1OC:

- 1: C1-O2-C3-C4 -83°; C12-C13-C14-C15 -28°; C14-C15-N17-H44 -143°; C13-C18-O19-C20 -127°; C7 on C8 axial; C14 on C13 axial; C18 on C13 equatorial, 0.00
- 2: C1-O2-C3-C4 -88°; C12-C13-C14-C15 -25°; C14-C15-N17-H44 17°; C13-C18-O19-C20 -144°; C7 on C8 axial; C14 on C13 axial; C18 on C13 equatorial, 1.55
- 3: C1-O2-C3-C4 -158°; C12-C13-C14-C15 -37°; C14-C15-N17-H44 143°; C13-C18-O19-C20 -157°, 2.84
- 4: C1-O2-C3-C4 -79°; C12-C13-C14-C15 163°; C14-C15-N17-H44 -141°; C13-C18-O19-C20 -115°; C7 on C8 axial; C14 on C13 axial; C18 on C13 equatorial, 3.71

CO[C@@H]1CCCC[C@H]2CCOC[C@]2(/C=C(/C)N)[C@H]1OC:

- 1: C1-O2-C3-C4 -70°; C12-C13-C14-C15 27°; C14-C15-N17-H44 -152°; C13-C18-O19-C20 -96°; C7 on C8 equatorial; C14 on C13 axial; C18 on C13 equatorial; hydrogen bond N17-H···O11 1.85 Å, 0.00
- 2: C1-O2-C3-C4 -145°; C12-C13-C14-C15 -8°; C14-C15-N17-H44 37°; C13-C18-O19-C20 -118°; C7 on C8 equatorial; C14 on C13 axial; C18 on C13 equatorial; hydrogen bond N17-H···O11 1.91 Å, 0.16
- 3: C1-O2-C3-C4 -71°; C12-C13-C14-C15 -5°; C14-C15-N17-H44 36°; C13-C18-O19-C20 -121°; C7 on C8 equatorial; C14 on C13 axial; C18 on C13 equatorial; hydrogen bond N17-H···O11 1.90 Å, 0.41
- 4: C1-O2-C3-C4 -65°; C12-C13-C14-C15 -173°; C14-C15-N17-H44 28°; C13-C18-O19-C20 -101°; C7 on C8 equatorial; C14 on C13 axial; C18 on C13 equatorial; hydrogen bond N17-H···O19 2.00 Å, 2.32